# Effects of one substituent (calculated, gas phase, 298.15 K, machine-learned potential, ±2 kJ/mol)

## Hydrogenation of the C=C bond with [H][H]

| substituent | molecule | product | reaction enthalpy (kJ/mol) |
| --- | --- | --- | --- |
| methylsulfonyl | CS(=O)(=O)C1=CC1C1CC1 | CS(=O)(=O)C1CC1C1CC1 | -251.0 |
| trifluoromethyl | FC(F)(F)C1=CC1C1CC1 | FC(F)(F)C1CC1C1CC1 | -246.3 |
| cyano | N#CC1=CC1C1CC1 | N#CC1CC1C1CC1 | -230.2 |
| H | C1=CC1C1CC1 | C1CC1C1CC1 | -225.9 |
| hydroxy | OC1=CC1C1CC1 | OC1CC1C1CC1 | -212.0 |
| amino | NC1=CC1C1CC1 | NC1CC1C1CC1 | -197.9 |

## Proton affinity

| substituent | molecule | product | proton affinity (kJ/mol) |
| --- | --- | --- | --- |
| nitro | CN(C)c1c[nH]c([N+](=O)[O-])n1 | CN(C)c1c[nH]c([N+](=O)[O-])[nH+]1 | 902.6 |
| cyano | CN(C)c1c[nH]c(C#N)n1 | CN(C)c1c[nH]c(C#N)[nH+]1 | 910.5 |
| fluoro | CN(C)c1c[nH]c(F)n1 | CN(C)c1c[nH]c(F)[nH+]1 | 922.3 |
| trifluoromethyl | CN(C)c1c[nH]c(C(F)(F)F)n1 | CN(C)c1c[nH]c(C(F)(F)F)[nH+]1 | 922.3 |
| methylsulfonyl | CN(C)c1c[nH]c(S(C)(=O)=O)n1 | CN(C)c1c[nH]c(S(C)(=O)=O)[nH+]1 | 928.7 |
| carbamoyl | CN(C)c1c[nH]c(C(N)=O)n1 | CN(C)c1c[nH]c(C(N)=O)[nH+]1 | 929.9 |
| formyl | CN(C)c1c[nH]c(C=O)n1 | CN(C)c1c[nH]c(C=O)[nH+]1 | 931.6 |
| chloro | CN(C)c1c[nH]c(Cl)n1 | CN(C)c1c[nH]c(Cl)[nH+]1 | 940.5 |
| carboxy | CN(C)c1c[nH]c(C(=O)O)n1 | CN(C)c1c[nH]c(C(=O)O)[nH+]1 | 941.3 |
| hydroxy | CN(C)c1c[nH]c(O)n1 | CN(C)c1c[nH]c(O)[nH+]1 | 943.0 |
| acetyl | CC(=O)c1nc(N(C)C)c[nH]1 | CC(=O)c1[nH]cc(N(C)C)[nH+]1 | 943.5 |
| bromo | CN(C)c1c[nH]c(Br)n1 | CN(C)c1c[nH]c(Br)[nH+]1 | 945.7 |
| methoxy | COc1nc(N(C)C)c[nH]1 | COc1[nH]cc(N(C)C)[nH+]1 | 962.1 |
| methoxycarbonyl | COC(=O)c1nc(N(C)C)c[nH]1 | COC(=O)c1[nH]cc(N(C)C)[nH+]1 | 962.3 |
| mercapto | CN(C)c1c[nH]c(S)n1 | CN(C)c1c[nH]c(S)[nH+]1 | 963.1 |
| ethynyl | C#Cc1nc(N(C)C)c[nH]1 | C#Cc1[nH]cc(N(C)C)[nH+]1 | 964.6 |
| acetamido | CC(=O)Nc1nc(N(C)C)c[nH]1 | CC(=O)Nc1[nH]cc(N(C)C)[nH+]1 | 965.5 |
| H | CN(C)c1c[nH]cn1 | CN(C)c1c[nH]c[nH+]1 | 965.6 |
| acetoxy | CC(=O)Oc1nc(N(C)C)c[nH]1 | CC(=O)Oc1[nH]cc(N(C)C)[nH+]1 | 966.5 |
| methylthio | CSc1nc(N(C)C)c[nH]1 | CSc1[nH]cc(N(C)C)[nH+]1 | 968.5 |
| vinyl | C=Cc1nc(N(C)C)c[nH]1 | C=Cc1[nH]cc(N(C)C)[nH+]1 | 977.3 |
| hydroxymethyl | CN(C)c1c[nH]c(CO)n1 | CN(C)c1c[nH]c(CO)[nH+]1 | 978.3 |
| amino | CN(C)c1c[nH]c(N)n1 | CN(C)c1c[nH]c(N)[nH+]1 | 979.4 |
| methyl | Cc1nc(N(C)C)c[nH]1 | Cc1[nH]cc(N(C)C)[nH+]1 | 983.1 |
| cyclopropyl | CN(C)c1c[nH]c(C2CC2)n1 | CN(C)c1c[nH]c(C2CC2)[nH+]1 | 985.0 |
| phenyl | CN(C)c1c[nH]c(-c2ccccc2)n1 | CN(C)c1c[nH]c(-c2ccccc2)[nH+]1 | 985.7 |
| ethyl | CCc1nc(N(C)C)c[nH]1 | CCc1[nH]cc(N(C)C)[nH+]1 | 989.0 |
| aminomethyl | CN(C)c1c[nH]c(CN)n1 | CN(C)c1c[nH]c(CN)[nH+]1 | 991.2 |
| isopropyl | CC(C)c1nc(N(C)C)c[nH]1 | CC(C)c1[nH]cc(N(C)C)[nH+]1 | 991.4 |
| tert-butyl | CN(C)c1c[nH]c(C(C)(C)C)n1 | CN(C)c1c[nH]c(C(C)(C)C)[nH+]1 | 994.0 |
| benzyl | CN(C)c1c[nH]c(Cc2ccccc2)n1 | CN(C)c1c[nH]c(Cc2ccccc2)[nH+]1 | 995.2 |
| dimethylamino | CN(C)c1c[nH]c(N(C)C)n1 | CN(C)c1c[nH]c(N(C)C)[nH+]1 | 1001.2 |